Computed vibrations of FC(F)(F)OC=C=Cc1ccco1, C8H5F3O2 (gas phase, harmonic)

Harmonic vibrations (cm^-1): 30, 41, 50, 93, 113, 202, 240, 292, 350, 412, 458, 475, 573, 601, 605, 626, 672, 748, 755, 776, 789, 826, 852, 882, 897, 900, 947, 1033, 1042, 1106, 1185, 1191, 1219, 1224, 1239, 1300, 1300, 1349, 1425, 1433, 1543, 1631, 2024, 3162, 3231, 3259, 3270, 3293
Zero-point energy: 73.9 kcal/mol
Entropy at 298.15 K (vibrations below 60 cm^-1 counted as 60): 446.6 J/(mol K)
Rotational constants (GHz): 1.950, 0.394, 0.379